Geometry (computed, gas phase, Å, at the energy minimum)

C=C[C@H]1CN[C@H]2C[C@@H](C(C)(C)CC)S[C@H]12, C13H23NS:

Rotational constants (GHz): 1.005, 0.316, 0.274

38
C=C[C@H]1CN[C@H]2C[C@@H](C(C)(C)CC)S[C@H]12 C13H23NS
C 2.2389 -0.3832 -1.4985
H 3.2381 -1.2101 0.8771
H 1.4112 -0.0631 -2.1315
H -3.8214 -1.6384 1.6097
H 3.3798 0.3520 1.6812
H 3.2561 2.5933 1.3829
H 0.7821 -1.8451 0.2230
C 2.2612 0.4113 -0.1941
H 0.9841 -1.3934 1.9206
C 0.5013 -1.1147 0.9852
C 2.5566 1.8786 -0.5537
H 1.8304 2.1978 -1.3050
S -0.4977 1.0686 -0.3741
C 2.5516 2.8740 0.6004
H -3.5516 -1.1610 -2.0234
H 3.1690 -0.2173 -2.0436
H 2.1506 -1.4555 -1.3244
C -3.7795 -0.3956 -1.2862
C 0.9273 0.3100 0.5666
H -1.2118 -1.1199 -1.0290
H 4.3420 0.0074 0.2413
H -5.2813 0.4816 -2.4759
H -4.9806 1.2733 -0.8327
H -1.4728 -2.9513 0.6075
H 1.5638 2.9685 1.0509
H -1.2696 -0.3566 1.8945
C -3.1573 -1.7957 0.7613
C -4.7317 0.4990 -1.5463
H -3.2654 0.3910 0.6157
N -1.8233 -2.2424 1.2417
H 3.5339 1.9013 -1.0431
C -2.9824 -0.4446 -0.0277
H 1.0204 0.9083 1.4734
C 3.3675 -0.1408 0.7087
C -1.4727 -0.4345 -0.2140
H -3.6025 -2.5649 0.1311
H 2.8375 3.8619 0.2418
C -1.0019 -1.0495 1.0887

C=C[C@H]1CN[C@H]2C[C@@H](C(C)(C)CC)S[C@@H]12, C13H23NS:

Rotational constants (GHz): 1.012, 0.325, 0.277

38
C=C[C@H]1CN[C@H]2C[C@@H](C(C)(C)CC)S[C@@H]12 C13H23NS
H 1.1437 -0.1821 2.0447
H -0.6065 0.4640 -2.9606
N 0.1154 2.3074 -2.2555
H 1.5524 -3.1054 2.9741
H -0.3224 4.1191 -1.2565
C -1.5486 0.9909 -1.0474
C 2.1139 -2.4681 -0.3584
H 1.3921 0.7926 -0.7472
H 1.6595 -4.2985 1.6813
H -3.6401 3.8204 1.8407
H -0.4933 -2.1279 1.8812
H 2.4696 -0.0686 0.8849
H -1.6349 2.5053 1.4498
C -0.3206 0.9253 -2.0157
C 0.9772 -3.6457 2.2236
S -1.1559 -0.0244 0.4100
H -0.3569 -3.2875 0.5807
H -2.4460 0.5858 -1.5106
H 2.4866 -1.3298 2.1019
H 2.7874 -3.0472 0.2717
H 1.6171 -3.1555 -1.0462
C -2.2287 2.8526 0.6115
C 0.7927 0.1136 -1.3543
C 0.1581 -0.9452 -0.4675
H -3.9404 3.9341 0.0211
C 1.0942 -1.7076 0.4927
H 1.4436 -0.3211 -2.1128
H 2.7248 -1.7813 -0.9431
C 1.8367 -0.7629 1.4369
H 0.3486 2.8367 -0.2439
H 0.2692 -4.2820 2.7530
H -0.3783 2.6731 -3.0605
C -0.3299 3.0467 -1.0743
C -1.7253 2.4968 -0.7476
C -3.3265 3.5741 0.8368
H -0.3353 -1.6947 -1.0959
H -2.4223 2.8955 -1.4917
C 0.2290 -2.6987 1.2932

C=C[C@H]1CN[C@H]2CC[C@@H](SC)[C@H](S(C)(=O)=O)[C@H]12, C12H21NO2S2:

Rotational constants (GHz): 0.432, 0.378, 0.324

38
C=C[C@H]1CN[C@H]2CC[C@@H](SC)[C@H](S(C)(=O)=O)[C@H]12 C12H21NO2S2
H 1.7641 -1.0614 -4.1743
C -2.6265 0.4407 -1.5628
H 2.5578 -0.5513 1.5191
O 2.4110 2.3059 0.1240
H -1.7652 -0.0641 -1.9813
H 1.1425 0.3237 -3.2712
H -1.5572 1.1157 1.4316
C -0.0687 -1.1895 1.5895
H 0.2214 -0.4884 2.3756
H -2.6559 -0.3963 2.7231
H 0.3144 0.8153 -1.2586
C 1.8731 -0.4835 -3.2598
C -0.0313 3.1358 -0.0078
C -2.3661 -0.8498 1.7762
H -0.7375 -1.1510 -0.4080
S 1.1079 1.9232 0.5939
H 1.4040 -2.6389 2.1941
H -1.4608 -2.6327 1.3835
H -3.6540 1.1577 0.0992
C -0.4877 -0.3971 0.3487
C -2.7583 0.6540 -0.2522
S 1.5904 -1.6168 -1.8893
O 0.8877 1.7654 2.0048
C 2.2475 -1.2652 0.7513
H 0.1828 4.0349 0.5660
H 3.1089 -1.8907 0.5206
C -1.7903 0.2456 0.8128
H -3.3953 0.7538 -2.2544
C 0.6324 0.4217 -0.2890
H -3.2454 -1.3298 1.3493
H 0.1595 3.3049 -1.0636
H 2.8780 -0.0697 -3.2139
C 1.0928 -2.1080 1.2947
H 2.7156 0.1564 -0.7910
C 1.8736 -0.4710 -0.5028
H -1.0528 2.8081 0.1587
H 0.7925 -2.8594 0.5565
N -1.3047 -1.8483 2.0068

C=C[C@H]1CN[C@@H]2CC[C@H](SC)[C@H](S(C)(=O)=O)[C@H]12, C12H21NO2S2:

Rotational constants (GHz): 0.475, 0.418, 0.307

38
C=C[C@H]1CN[C@@H]2CC[C@H](SC)[C@H](S(C)(=O)=O)[C@H]12 C12H21NO2S2
H -3.4628 0.7091 0.4674
H 0.0490 3.5453 0.0251
C -0.2165 -0.6910 0.8927
H 0.9353 -3.0390 -2.0139
S -2.2282 -0.5923 -1.1585
H -0.1891 1.3229 -0.9598
H 3.1702 -0.3345 -1.5447
H -1.3303 -3.3019 -1.0120
H 1.1092 1.5896 2.3863
C 0.3684 1.0724 2.9894
H -4.1467 -0.9278 0.2569
H 2.0777 1.3424 -2.6484
H 1.7446 4.1623 0.4475
C 0.9887 -0.2231 0.0670
H -0.0465 -1.6246 -2.3066
H -0.0837 1.7607 3.7005
H -2.0291 -1.8331 0.8536
C -0.5894 -2.6728 -0.5209
C 0.8519 1.0362 -0.8380
H -4.3874 0.3041 -0.9928
C 0.4520 -2.1960 -1.5213
S -0.9634 0.5492 1.9539
H 2.7037 2.0365 -0.1946
N 2.2729 -0.6236 -1.9156
H 1.7936 -0.0165 0.7793
O -1.4015 1.6888 1.1989
C -3.6945 -0.0756 -0.2451
C 1.4658 0.5720 -2.1836
C 1.6290 2.1903 -0.2813
C 1.1136 3.3653 0.0796
O -1.9148 -0.1490 2.7754
C 1.5339 -1.3367 -0.8744
H 0.7841 0.2138 3.5100
H -0.1133 -3.2695 0.2639
H 0.6702 0.3157 -2.8825
H 2.2148 -1.9901 -0.3248
H 0.1622 -1.3976 1.6418
C -1.2936 -1.4819 0.1298

C=C[C@H]1CN[C@H]2NCCC[C@@]2(C=O)C1, C11H18N2O:

Rotational constants (GHz): 1.021, 0.530, 0.491

32
C=C[C@H]1CN[C@H]2NCCC[C@@]2(C=O)C1 C11H18N2O
C 2.7237 -0.7387 -1.0554
H 3.7297 -0.6557 0.8559
C 1.6451 -1.0993 1.1589
H -0.7638 -1.6317 2.2920
C 2.7666 -0.3765 0.4248
H 1.8529 -2.1742 1.1346
H 1.6072 -0.8056 2.2114
C -0.2206 0.5764 0.7731
N -0.9114 -0.8149 -1.6952
C -0.6834 -1.7947 1.1974
C 0.2720 -0.8506 0.5046
H -3.8145 1.9463 1.2155
H 2.9374 -1.8056 -1.1697
H -3.3571 3.7159 0.9429
H -0.7389 1.2556 -1.8855
H 3.4893 -0.1982 -1.6108
H 0.5271 1.2935 0.4234
H -1.2767 3.0369 -0.1085
N 1.4363 -0.4813 -1.6861
C -1.4093 0.5249 -1.4205
H 0.4823 -2.2189 -1.1336
H 2.6674 0.7051 0.5404
C 0.3277 -1.1437 -1.0133
C -3.1052 2.6708 0.8368
H -2.3246 0.2117 0.4934
C -1.9670 2.2837 0.2624
C -1.5502 0.8612 0.0705
H -2.3727 0.6366 -1.9164
H -1.6053 -1.5003 -1.4275
H 1.2706 0.5159 -1.7361
O -1.3143 -2.6793 0.6694
H -0.3202 0.7346 1.8514

C=C[C@H]1CN[C@@H]2NCCC[C@]2(C=O)C1, C11H18N2O:

Rotational constants (GHz): 1.137, 0.538, 0.436

32
C=C[C@H]1CN[C@@H]2NCCC[C@]2(C=O)C1 C11H18N2O
H -1.0631 3.2277 -0.4196
H 0.9979 0.3198 1.8068
C -0.9152 2.6826 0.5122
C 1.1634 0.7484 -0.1796
H 0.8192 3.8712 0.9870
C -0.1566 -1.7715 0.4648
C -0.2893 0.5292 -0.6371
H 2.3701 2.3149 0.1961
N 1.5339 -0.0115 1.0132
C 1.2942 -1.4377 0.8371
C -0.7610 -3.9035 -0.7586
H -1.2749 0.6999 1.2698
N 1.3981 2.1683 -0.0419
H -1.5679 3.1268 1.2643
C 0.5350 2.8210 0.9418
H 0.0252 -1.3653 -1.6247
H -1.0616 -3.3871 -1.6592
H 1.5822 -1.9585 1.7508
H -0.7837 -1.4526 1.3056
H 0.4625 0.9133 -2.6873
C -0.4188 1.0885 -2.0396
H 0.6610 2.4129 1.9559
O -1.4022 1.6312 -2.4788
H 1.9531 -1.7953 0.0402
H -1.6090 -1.1369 -1.0153
H -2.2802 1.1223 -0.1086
H -0.8353 -4.9810 -0.7628
C -1.2759 1.2145 0.3054
H -0.0424 -3.8350 1.1942
C -0.5545 -0.9826 -0.7760
H 1.8203 0.3811 -0.9768
C -0.3244 -3.2549 0.3204